## Calculated conformers (isolated molecules, atoms numbered as in the SMILES, hydrogens last, from a machine-learned potential, ±0.1 kcal/mol)

### CO[C@@H](N)C(=O)OCC(C)(C)C

conformer	shape	relative energy (kcal/mol)
1	C1-O2-C3-N4 171°; O2-C3-N4-H17 -52°; O2-C3-C5-O6 -78°; C3-C5-O7-C8 -177°; C5-O7-C8-C9 175°	0.00
2	C1-O2-C3-N4 171°; O2-C3-N4-H17 -59°; O2-C3-C5-O6 108°; C3-C5-O7-C8 179°; C5-O7-C8-C9 -176°	0.09
3	C1-O2-C3-N4 167°; O2-C3-N4-H17 60°; O2-C3-C5-O6 102°; C3-C5-O7-C8 -179°; C5-O7-C8-C9 105°	0.20
4	C1-O2-C3-N4 66°; O2-C3-N4-H17 87°; O2-C3-C5-O6 -107°; C3-C5-O7-C8 -176°; C5-O7-C8-C9 176°	0.65

### CO[C@@H](N)C(=O)OCC(C)=O

conformer	shape	relative energy (kcal/mol)
1	C1-O2-C3-N4 173°; O2-C3-N4-H16 62°; O2-C3-C5-O6 -65°; C3-C5-O7-C8 -179°; C5-O7-C8-C9 72°	0.00
2	C1-O2-C3-N4 176°; O2-C3-N4-H16 -62°; O2-C3-C5-O6 118°; C3-C5-O7-C8 178°; C5-O7-C8-C9 -72°	0.19
3	C1-O2-C3-N4 -64°; O2-C3-N4-H16 -46°; O2-C3-C5-O6 -100°; C3-C5-O7-C8 -175°; C5-O7-C8-C9 71°	0.75
4	C1-O2-C3-N4 173°; O2-C3-N4-H16 57°; O2-C3-C5-O6 110°; C3-C5-O7-C8 178°; C5-O7-C8-C9 82°	1.01
5	C1-O2-C3-N4 163°; O2-C3-N4-H16 -57°; O2-C3-C5-O6 95°; C3-C5-O7-C8 178°; C5-O7-C8-C9 73°	1.86

### CO[C@@H](N)C(=O)OCC(F)(F)F

conformer	shape	relative energy (kcal/mol)
1	C1-O2-C3-N4 175°; O2-C3-N4-H17 62°; O2-C3-C5-O6 -70°; C3-C5-O7-C8 -179°; C5-O7-C8-C9 174°	0.00
2	C1-O2-C3-N4 168°; O2-C3-N4-H17 60°; O2-C3-C5-O6 103°; C3-C5-O7-C8 179°; C5-O7-C8-C9 178°	0.03
3	C1-O2-C3-N4 164°; O2-C3-N4-H17 60°; O2-C3-C5-O6 99°; C3-C5-O7-C8 178°; C5-O7-C8-C9 105°	0.38
4	C1-O2-C3-N4 162°; O2-C3-N4-H17 67°; O2-C3-C5-O6 -82°; C3-C5-O7-C8 -178°; C5-O7-C8-C9 -104°	0.67
5	C1-O2-C3-N4 -58°; O2-C3-N4-H17 -91°; O2-C3-C5-O6 -141°; C3-C5-O7-C8 179°; C5-O7-C8-C9 102°	1.29